**Calculated bond lengths and angles (isolated molecules, atoms numbered as in the SMILES, hydrogens last)**

**CC[P@@](C)N(C)c1c([N+](=O)[O-])ccc(SC)c1NO**

bond,length (Å)
C1-C2,1.528
C2-P3,1.842
P3-C4,1.836
P3-N5,1.711
N5-C6,1.464
N5-C7,1.413
C7:C8,1.403
C8-N9,1.461
N9=O10,1.224
N9-O11,1.222
C8:C12,1.385
C12:C13,1.386
C13:C14,1.393
C14-S15,1.751
S15-C16,1.796
C14:C17,1.405
C17-N18,1.416
N18-O19,1.445
C17:C7,1.403

angle,value (degrees)
C1-C2-P3,111.8
C2-P3-C4,98.1
C2-P3-N5,101.5
C4-P3-N5,105.8
P3-N5-C6,119.8
P3-N5-C7,124.1
C6-N5-C7,115.8
N5-C7-C8,124.7
N5-C7-C17,118.3
C8-C7-C17,117.0
C7-C8-N9,121.7
C7-C8-C12,122.1
N9-C8-C12,116.2
C8-N9-O10,117.2

**O=C[C@@H](/C=C\Br)CCO**

bond,length (Å)
O1=C2,1.206
C2-C3,1.511
C3-C4,1.491
C4=C5,1.328
C5-Br6,1.892
C3-C7,1.540
C7-C8,1.520
C8-O9,1.417

angle,value (degrees)
O1-C2-C3,125.0
C2-C3-C4,111.4
C2-C3-C7,107.7
C4-C3-C7,112.3
C3-C4-C5,127.2
C4-C5-Br6,124.1
C3-C7-C8,113.1
C7-C8-O9,111.9

**N#Cc1ccc(N)cc1NO**

bond,length (Å)
N1#C2,1.160
C2-C3,1.426
C3:C4,1.396
C4:C5,1.381
C5:C6,1.400
C6-N7,1.385
C6:C8,1.396
C8:C9,1.387
C9-N10,1.400
N10-O11,1.416
C9:C3,1.406

angle,value (degrees)
N1-C2-C3,177.1
C2-C3-C4,121.1
C2-C3-C9,119.4
C4-C3-C9,119.4
C3-C4-C5,120.9
C4-C5-C6,119.7
C5-C6-N7,120.2
C5-C6-C8,119.9
N7-C6-C8,119.8
C6-C8-C9,120.3
C8-C9-N10,121.8
C8-C9-C3,119.8
N10-C9-C3,118.3
C9-N10-O11,112.5

**CN(C)c1ncccc1S**

bond,length (Å)
C1-N2,1.456
N2-C3,1.463
N2-C4,1.410
C4:N5,1.329
N5:C6,1.337
C6:C7,1.384
C7:C8,1.390
C8:C9,1.387
C9-S10,1.759
C9:C4,1.413

angle,value (degrees)
C1-N2-C3,110.6
C1-N2-C4,114.3
C3-N2-C4,112.7
N2-C4-N5,118.3
N2-C4-C9,119.5
N5-C4-C9,122.1
C4-N5-C6,118.9
N5-C6-C7,123.2
C6-C7-C8,118.2
C7-C8-C9,119.5
C8-C9-S10,119.1
C8-C9-C4,118.1
S10-C9-C4,122.8

**FC(F)(F)OCc1nnns1**

bond,length (Å)
F1-C2,1.315
C2-F3,1.334
C2-F4,1.335
C2-O5,1.346
O5-C6,1.430
C6-C7,1.489
C7:N8,1.307
N8:N9,1.358
N9:N10,1.277
N10:S11,1.678
S11:C7,1.694

angle,value (degrees)
F1-C2-F3,109.0
F1-C2-F4,108.7
F1-C2-O5,108.1
F3-C2-F4,106.9
F3-C2-O5,112.1
F4-C2-O5,112.1
C2-O5-C6,114.6
O5-C6-C7,107.0
C6-C7-N8,121.9
C6-C7-S11,126.0
N8-C7-S11,112.2
C7-N8-N9,111.0
N8-N9-N10,115.7
N9-N10-S11,111.3

**COC(=O)[C@@](N)(C#N)C[C@@H]1CO1**

bond,length (Å)
C1-O2,1.437
O2-C3,1.324
C3=O4,1.203
C3-C5,1.539
C5-N6,1.455
C5-C7,1.471
C7#N8,1.156
C5-C9,1.543
C9-C10,1.500
C10-C11,1.461
C11-O12,1.430
O12-C10,1.433

angle,value (degrees)
C1-O2-C3,114.7
O2-C3-O4,125.8
O2-C3-C5,112.8
O4-C3-C5,121.3
C3-C5-N6,112.1
C3-C5-C7,111.4
C3-C5-C9,107.1
N6-C5-C7,108.8
N6-C5-C9,108.0
C7-C5-C9,109.3
C5-C7-N8,178.2
C5-C9-C10,114.2
C9-C10-C11,120.4
C9-C10-O12,115.7